# Electron affinities of radicals, computed (isolated molecules, 298.15 K, machine-learned potential, ±2 kJ/mol)

radical: anion; electron affinity (kJ/mol)
[CH2]C(=O)C1CN(C(F)(F)F)CCO1: [CH2-]C(=O)C1CN(C(F)(F)F)CCO1; 212.3